# Computed acidities (isolated molecules, 298.15 K, machine-learned potential, ±0.02 eV)

## C=CC(=O)CC(=C)C

| ion formed | atom | deprotonation enthalpy (eV) |
| --- | --- | --- |
| C=CC(=O)[CH-]C(=C)C | C | 15.165 |

## C=CC(=O)CCC

| ion formed | atom | deprotonation enthalpy (eV) |
| --- | --- | --- |
| C=CC(=O)[CH-]CC | C | 15.661 |

## C=CC(=O)CCF

| ion formed | atom | deprotonation enthalpy (eV) |
| --- | --- | --- |
| C=CC(=O)[CH-]CF | C | 15.300 |

## C=CC(=O)CN(C)C

| ion formed | atom | deprotonation enthalpy (eV) |
| --- | --- | --- |
| C=CC(=O)[CH-]N(C)C | C | 15.571 |

## C=CC(=O)CO

| ion formed | atom | deprotonation enthalpy (eV) |
| --- | --- | --- |
| C=CC(=O)[CH-]O | C | 15.362 |
| C=CC(=O)C[O-] | O | 15.936 |

## C=CC(=O)CSC

| ion formed | atom | deprotonation enthalpy (eV) |
| --- | --- | --- |
| C=CC(=O)[CH-]SC | C | 15.315 |

## C=CC(=O)Cc1ccc(C)cc1

| ion formed | atom | deprotonation enthalpy (eV) |
| --- | --- | --- |
| C=CC(=O)[CH-]c1ccc(C)cc1 | C | 15.010 |

## C=CC(=O)Cc1ccc(N)cc1

| ion formed | atom | deprotonation enthalpy (eV) |
| --- | --- | --- |
| C=CC(=O)[CH-]c1ccc(N)cc1 | C | 15.106 |
| C=CC(=O)Cc1ccc([NH-])cc1 | N | 15.642 |

## C=CC(=O)Cc1ccc(OC)cc1

| ion formed | atom | deprotonation enthalpy (eV) |
| --- | --- | --- |
| C=CC(=O)[CH-]c1ccc(OC)cc1 | C | 15.034 |

## C=CC(=O)Cc1ccco1

| ion formed | atom | deprotonation enthalpy (eV) |
| --- | --- | --- |
| C=CC(=O)[CH-]c1ccco1 | C | 15.053 |

## C=CCC(=O)CC(C)C

| ion formed | atom | deprotonation enthalpy (eV) |
| --- | --- | --- |
| C=C[CH-]C(=O)CC(C)C | C | 15.269 |
| C=CCC(=O)[CH-]C(C)C | C | 15.704 |

## C=CCC(=O)CC1CO1

| ion formed | atom | deprotonation enthalpy (eV) |
| --- | --- | --- |
| C=C[CH-]C(=O)CC1CO1 | C | 15.042 |
| C=CCC(=O)[CH-]C1CO1 | C | 15.330 |